Deprotonation enthalpies, calculated (isolated molecules, 298.15 K, from a machine-learned potential, ±0.5 kcal/mol)

C=CC=CCOC(C)=O:

| ion formed | atom | deprotonation enthalpy (kcal/mol) |
| --- | --- | --- |
| C=CC=CCOC([CH2-])=O | C | 369.3 |

C=Cc1ccc(NO)cc1NO:

| ion formed | atom | deprotonation enthalpy (kcal/mol) |
| --- | --- | --- |
| C=Cc1ccc([N-]O)cc1NO | N | 349.1 |
| C=Cc1ccc(NO)cc1[N-]O | N | 349.2 |
| C=Cc1ccc(N[O-])cc1NO | O | 352.6 |
| C=Cc1ccc(NO)cc1N[O-] | O | 354.3 |

COCC1(OC)CCC2NCCC2C1:

| ion formed | atom | deprotonation enthalpy (kcal/mol) |
| --- | --- | --- |
| COCC1(OC)CCC2[N-]CCC2C1 | N | 386.8 |

C#CC=Cc1cccc(CF)c1:

| ion formed | atom | deprotonation enthalpy (kcal/mol) |
| --- | --- | --- |
| [C-]#CC=Cc1cccc(CF)c1 | C | 364.0 |

CC(=O)CNC(=O)OCS:

| ion formed | atom | deprotonation enthalpy (kcal/mol) |
| --- | --- | --- |
| CC(=O)CNC(=O)OC[S-] | S | 342.5 |
| CC(=O)C[N-]C(=O)OCS | N | 350.1 |
| CC(=O)[CH-]NC(=O)OCS | C | 350.9 |
| [CH2-]C(=O)CNC(=O)OCS | C | 353.5 |

CC(C)CC(=O)C(=O)O:

| ion formed | atom | deprotonation enthalpy (kcal/mol) |
| --- | --- | --- |
| CC(C)CC(=O)C(=O)[O-] | O | 334.5 |
| CC(C)[CH-]C(=O)C(=O)O | C | 339.2 |

Nc1ccc(N)s1:

| ion formed | atom | deprotonation enthalpy (kcal/mol) |
| --- | --- | --- |
| [NH-]c1ccc(N)s1 | N | 363.4 |

CC12CCCC1(COC(=O)O)CNCC2NN:

| ion formed | atom | deprotonation enthalpy (kcal/mol) |
| --- | --- | --- |
| CC12CCCC1(COC(=O)[O-])CNCC2NN | O | 331.3 |
| CC12CCCC1(COC(=O)O)CNCC2[N-]N | N | 376.9 |
| CC12CCCC1(COC(=O)O)C[N-]CC2NN | N | 377.8 |
| CC12CCCC1(COC(=O)O)CNCC2N[NH-] | N | 386.5 |